Heats of reaction, computed (isolated molecules, 298.15 K, ±0.9 kcal/mol):

| reaction | type | reaction enthalpy (kcal/mol) | ΔG (kcal/mol) | log10 K |
| --- | --- | --- | --- | --- |
| Cc1cccc(CCc2ccccc2)c1 + chlorine, ClCl -> Cc1ccc(Cl)c(CCc2ccccc2)c1 + hydrogen chloride, Cl | chlorination of the aromatic ring | -30.4 | -29.6 | 21.7 |